## Acidities of CC(=O)CSSCC1CO1, computed (isolated molecules, 298.15 K, ±2 kJ/mol)

ion formed: atom; deprotonation enthalpy (kJ/mol)
CC(=O)[CH-]SSCC1CO1: C; 1439.2
[CH2-]C(=O)CSSCC1CO1: C; 1472.0